**Computed geometry (gas phase, Å, at the energy minimum)**

**C=C[C@H](CCl)S/C=C/C#N, C7H8ClNS**

Rotational constants (GHz): 1.603, 0.440, 0.421

18
C7H8ClNS
C -0.390 1.835 -1.317
C -0.796 0.587 -1.545
C -1.399 -0.332 -0.530
C -1.766 0.282 0.807
Cl -3.112 1.443 0.643
S -0.300 -1.771 -0.241
C 1.151 -0.972 0.279
C 2.113 -1.598 0.974
C 3.329 -0.927 1.300
N 4.318 -0.389 1.575
H -0.509 2.318 -0.358
H 0.053 2.420 -2.110
H -0.670 0.154 -2.530
H -2.286 -0.807 -0.954
H -2.098 -0.489 1.495
H -0.927 0.814 1.249
H 1.277 0.056 -0.038
H 2.011 -2.623 1.303

**C=C[C@H](CCl)S/C=C/C(=O)O, C7H9ClO2S**

Rotational constants (GHz): 1.469, 0.348, 0.331

20
C7H9ClO2S
C 0.262 -1.376 -2.147
C 1.299 -1.178 -1.336
C 1.324 -1.459 0.134
C 0.141 -2.222 0.699
Cl 0.098 -3.902 0.094
S 1.527 0.100 1.076
C 0.139 0.989 0.546
C -0.297 2.108 1.138
C -1.455 2.806 0.562
O -2.085 2.460 -0.407
O -1.757 3.919 1.265
H -0.666 -1.815 -1.806
H 0.328 -1.118 -3.193
H 2.213 -0.748 -1.729
H 2.240 -1.997 0.385
H 0.218 -2.281 1.780
H -0.804 -1.755 0.435
H -0.367 0.630 -0.344
H 0.163 2.526 2.022
H -2.521 4.313 0.825